**Computed tautomeric equilibria (gas phase, 298.15 K, from a machine-learned potential, ±0.4 kcal/mol)**

| tautomer A | tautomer B | ΔH (A to B) (kcal/mol) | ΔG (A to B) (kcal/mol) | B at equilibrium (%) |
| --- | --- | --- | --- | --- |
| CN(C)CC(O)=CCN | CN(C)CC(=O)CCN | -7.5 | -7.5 | >99 |
| CN(C)C=C(O)CCN | CN(C)CC(=O)CCN | -5.5 | -5.4 | >99 |